**Calculated reaction energies (isolated molecules, 298.15 K, ±0.02 eV)**

reaction	reaction enthalpy (eV)	ΔG (eV)	log10 K
C=CNNC1CC1 + Br (hydrogen bromide) → CC(Br)NNC1CC1	-0.923	-0.445	7.5
COC(=O)C=CCCl + Br (hydrogen bromide) → COC(=O)CC(Br)CCl	-0.729	-0.249	4.2